Geometry, computed (isolated molecules, Å, at the energy minimum):

CC(=O)Nc1scnc1C(C)=O, C7H8N2O2S:

20
CC(=O)Nc1scnc1C(C)=O C7H8N2O2S
H -1.236 0.318 0.579
H -1.224 -3.400 -1.751
H -1.750 1.882 3.048
H 3.813 -0.149 -1.353
C 0.711 -0.754 -0.717
O 0.601 2.736 1.518
C 0.690 0.411 0.023
C 2.791 -0.132 -1.008
C -0.404 2.059 1.416
S 2.232 1.167 -0.006
N 1.923 -1.049 -1.300
H 0.050 -2.598 -2.716
N -0.410 0.900 0.683
H 0.500 -3.488 -1.283
H -1.750 3.461 2.257
O -1.529 -1.339 -0.367
C -0.282 -2.864 -1.714
C -0.454 -1.624 -0.888
C -1.708 2.391 2.086
H -2.561 2.071 1.491

Rotational constants (GHz): 1.213, 0.692, 0.443

CC(=O)Nc1scnc1C[C@@H](C)[C@@]1(N)CNCSC1, C12H20N4OS2:

39
CC(=O)Nc1scnc1C[C@@H](C)[C@@]1(N)CNCSC1 C12H20N4OS2
C -0.223 -0.066 1.264
C -0.013 -1.550 0.917
H 0.132 -2.142 1.821
H 0.873 -1.682 0.295
H 0.112 2.430 2.448
N 1.622 0.856 -0.862
C 1.468 2.307 -0.957
H -0.056 -0.332 -1.477
H 3.011 1.098 0.737
C -1.211 -0.512 -3.164
H 1.931 -0.705 2.805
N -0.824 -0.851 -1.900
H 1.776 2.693 1.928
C 0.838 2.201 1.669
C -1.522 -1.757 -1.105
S 0.176 2.913 0.143
S -2.946 -2.587 -1.608
H -3.774 -4.040 0.183
H 2.402 2.827 -0.713
O -2.163 -1.036 -3.715
H -0.515 0.514 -4.883
H 2.309 0.576 -1.554
H 0.661 0.502 -3.544
H -2.137 -0.530 2.131
C 2.139 0.491 0.461
C -2.992 -3.338 -0.062
H -1.571 1.082 2.543
H 2.467 -0.547 0.435
H -0.654 0.415 0.385
C 1.091 0.690 1.564
H -0.867 -0.342 3.325
C -1.252 0.053 2.384
H 1.164 2.582 -1.965
C -1.188 -2.108 0.178
H -0.764 1.545 -3.469
H 1.169 0.486 3.601
N 1.761 0.294 2.803
C -0.393 0.578 -3.807
N -2.039 -3.011 0.766

Rotational constants (GHz): 0.461, 0.250, 0.186

CC(=O)Nc1scnc1C[C@@H](C)[C@]1(N)CNCSC1, C12H20N4OS2:

39
CC(=O)Nc1scnc1C[C@@H](C)[C@]1(N)CNCSC1 C12H20N4OS2
O 1.226 3.559 -2.301
H -1.807 -1.761 -0.889
H -0.179 -2.872 1.783
S 2.156 -2.385 2.000
N 0.316 2.282 -0.669
H -1.833 -0.790 2.008
H -2.892 0.872 -3.969
H 1.592 0.265 1.856
N -2.667 0.613 -1.900
C 0.070 -0.810 1.070
H 0.126 -0.689 -1.111
C 0.755 -1.056 -0.304
N 1.106 -2.442 -0.568
C -0.746 1.805 -1.425
H 0.473 1.808 0.226
C 2.389 3.449 -0.210
H 2.300 2.923 0.738
H 0.302 -3.046 -0.476
H 2.244 -4.001 0.176
H -3.186 -1.725 0.181
H -1.846 -2.802 0.546
S -0.901 2.030 -3.127
C 1.274 3.115 -1.166
C -1.999 0.676 0.495
H 3.337 3.199 -0.681
C 2.208 -2.916 0.218
H 3.142 -2.513 -0.169
H -3.079 0.665 0.646
C 0.399 -1.979 2.018
H 2.380 4.522 -0.030
C -2.102 -1.816 0.158
H 1.682 -0.481 -0.339
H -1.600 1.470 1.127
H 0.149 0.679 2.477
H 0.154 -1.695 3.042
N 0.622 0.447 1.608
C -2.321 1.060 -3.072
C -1.772 1.033 -0.942
C -1.470 -0.691 0.976

Rotational constants (GHz): 0.470, 0.229, 0.188

CC(=O)Nc1snnc1OC(=O)c1cncc(C)c1, C11H10N4O3S:

29
CC(=O)Nc1snnc1OC(=O)c1cncc(C)c1 C11H10N4O3S
O 0.753 -0.305 -0.797
N -1.211 -2.721 -0.574
C 1.686 3.252 1.043
H -1.607 -1.887 -0.164
H -1.941 2.050 0.927
O -1.463 0.012 -0.503
H 3.805 3.014 1.280
C 3.079 3.805 1.102
C -0.202 -2.506 -1.489
C 0.617 3.920 1.641
N 1.450 -2.567 -3.291
H -2.725 -4.590 1.284
H 3.341 4.290 0.162
C 0.618 -1.408 -1.613
C -3.033 -3.967 0.446
C 0.079 1.623 0.333
O -1.586 -4.836 -1.257
H 3.173 4.542 1.897
N -0.654 3.511 1.610
H 0.800 4.843 2.180
H -3.886 -4.443 -0.031
C -1.903 -3.906 -0.541
C -0.912 2.380 0.959
S 0.264 -3.596 -2.717
H 2.179 1.497 -0.105
C -0.322 0.381 -0.358
N 1.519 -1.468 -2.618
H -3.316 -2.987 0.819
C 1.397 2.067 0.377

Rotational constants (GHz): 0.701, 0.175, 0.145

CC(=O)Nc1snnc1OCP(C)C, C7H12N3O2PS:

26
CC(=O)Nc1snnc1OCP(C)C C7H12N3O2PS
H 1.173 1.098 2.997
H -0.489 -0.623 -1.708
N 1.171 -1.480 1.768
H -0.870 -1.056 2.838
H 0.822 1.477 1.300
H 1.030 -0.430 -4.911
C 0.419 -1.124 0.709
H -1.512 1.849 0.281
S 2.604 -1.843 -0.217
H 0.734 2.746 2.533
C 1.044 -1.255 -0.511
C -1.973 2.175 1.213
C 1.131 -1.115 -2.911
O 2.278 -1.520 -2.919
N 2.364 -1.882 1.433
C 0.547 1.691 2.334
O -0.852 -0.682 0.792
C 0.347 -0.799 -4.153
N 0.464 -0.946 -1.727
C -1.359 -0.406 2.115
H -1.845 3.252 1.314
H -2.417 -0.660 2.073
P -1.223 1.349 2.671
H -0.110 -1.717 -4.521
H -0.437 -0.067 -3.972
H -3.041 1.966 1.179

Rotational constants (GHz): 0.866, 0.336, 0.269

CC(=O)OB(O)[C@@H]1CCS[C@@H]2CCCN[C@@H]21, C10H18BNO3S:

34
CC(=O)OB(O)[C@@H]1CCS[C@@H]2CCCN[C@@H]21 C10H18BNO3S
H -2.510 1.454 -2.831
H 0.573 -1.515 -0.592
H 1.944 -1.817 2.582
H -2.027 -0.979 -2.983
O 1.017 -1.655 2.348
C -0.487 0.055 1.182
C -1.580 1.056 -2.423
H -3.844 -0.750 1.603
H -1.038 -0.107 -4.156
O 3.589 -0.972 2.361
C -0.431 0.250 -0.343
C -3.003 -0.148 1.262
C -1.211 -0.265 -3.091
H 0.887 -0.172 -2.642
H -0.796 1.792 -2.628
H -1.778 1.903 -0.452
C -1.694 0.912 -0.905
S -3.220 0.010 -0.524
N -0.199 -1.018 -1.018
H 5.238 0.845 1.668
H -0.603 1.065 1.603
C 0.036 -0.846 -2.445
H 3.949 2.052 1.913
B 0.893 -0.481 1.709
H -1.615 -1.784 1.185
C -1.677 -0.792 1.632
H 4.147 1.312 0.334
H -3.090 0.840 1.722
H 0.274 -1.817 -2.877
O 2.006 0.350 1.446
C 4.227 1.131 1.404
H 0.386 0.964 -0.555
H -1.636 -0.921 2.716
C 3.272 0.049 1.796

Rotational constants (GHz): 0.815, 0.291, 0.245